# Geometry, calculated (gas phase, Å, at the energy minimum)

## C=C[C@@H](O/C=C\CC)Oc1ccccc1, C13H16O2

31
C13H16O2
H 2.254 1.060 1.236
H -3.177 -0.732 -2.275
C -3.275 2.568 -1.468
H -3.740 3.496 -1.767
H 2.954 -0.492 -1.341
O -1.547 -1.050 -0.389
C -2.383 2.542 -0.405
H 4.728 1.270 1.593
C 2.379 -0.191 -0.475
H -1.050 1.359 0.792
H -4.250 1.392 -2.979
H -2.144 3.455 0.123
H 0.416 -4.285 1.764
H -1.603 -3.224 0.883
H 5.019 0.286 0.159
C -2.075 0.181 -0.692
C 4.315 0.478 0.969
H 0.844 -1.574 -0.963
C -3.559 1.387 -2.148
H 1.286 -2.651 1.757
H 3.040 1.799 -0.146
C -2.964 0.196 -1.764
H 4.246 -0.428 1.569
C -0.827 -1.179 0.813
C -1.771 1.354 -0.010
H -1.376 -0.685 1.619
O 0.409 -0.509 0.777
C 2.946 0.867 0.418
C 1.218 -0.816 -0.291
C 0.392 -3.225 1.561
C -0.706 -2.651 1.080

Rotational constants (GHz): 0.859, 0.359, 0.278

## C=C[C@@H](O/C=C\CC)SC, C8H14OS

24
C8H14OS
H -0.830 1.051 3.497
H 0.872 3.085 -0.160
C -0.860 -0.689 2.326
H 0.960 -2.847 -0.968
H -1.365 -1.291 3.072
H 1.417 -4.325 -0.100
C -0.566 0.587 2.559
H -0.059 1.188 1.818
S 0.713 -2.660 1.415
H -0.297 -3.956 -0.352
H 1.989 3.384 -1.493
H -1.476 1.663 -1.946
C 0.742 1.623 -1.751
C 0.684 -3.525 -0.165
H 0.272 3.741 -1.679
C -0.969 0.185 -0.610
H -1.994 -0.096 -0.403
C 0.986 3.042 -1.242
H 0.915 1.593 -2.830
C -0.519 -1.401 1.052
O -0.010 -0.536 0.052
H 1.455 0.937 -1.294
H -1.407 -1.912 0.660
C -0.651 1.160 -1.460

Rotational constants (GHz): 1.646, 0.617, 0.516